Bond strengths of CC(=O)CCCC(C)C, computed (gas phase, 298.15 K, machine-learned potential, ±0.5 kcal/mol)

| bond | radicals formed | bond dissociation enthalpy (kcal/mol) |
| --- | --- | --- |
| C-C | acetyl radical, C[C]=O + [CH2]CCC(C)C | 83.8 |
| C-C | [CH2]C(C)=O + [CH2]CC(C)C | 83.8 |
| C-C | methyl radical, [CH3] + CC(C)CCC[C]=O | 84.4 |
| C-C | [CH2]CCC(C)=O + isopropyl radical, C[CH]C | 87.3 |
| C-C | C[CH]CCCC(C)=O + methyl radical, [CH3] | 88.2 |
| C-C | [CH2]CC(C)=O + [CH2]C(C)C | 88.9 |
| C-H | CC(=O)[CH]CCC(C)C + hydrogen atom, [H] | 91.8 |
| C-H | [CH2]C(=O)CCCC(C)C + hydrogen atom, [H] | 96.4 |
| C-H | C[C](C)CCCC(C)=O + hydrogen atom, [H] | 96.7 |
| C-H | CC(=O)C[CH]CC(C)C + hydrogen atom, [H] | 98.7 |
| C-H | CC(=O)CC[CH]C(C)C + hydrogen atom, [H] | 99.3 |
| C-H | [CH2]C(C)CCCC(C)=O + hydrogen atom, [H] | 101.7 |